## Conformers (computed, isolated molecules, atoms numbered as in the SMILES, hydrogens last, ±0.1 kcal/mol)

### NS(=O)(=O)[C@H]1CCC[C@@H]1B(O)OCCCC1CCCC1

conformer	shape	ΔE (kcal/mol)
1	H21-N1-S2-O3 17°; N1-S2-C5-C6 -178°; C8-C9-B10-O11 95°; C9-B10-O11-H31 4°; C9-B10-O12-C13 175°	0.00
2	H21-N1-S2-O3 8°; N1-S2-C5-C6 -59°; C8-C9-B10-O11 -72°; C9-B10-O11-H31 -179°; C9-B10-O12-C13 -178°	1.14
3	H21-N1-S2-O3 135°; N1-S2-C5-C6 -62°; C8-C9-B10-O11 -59°; C9-B10-O11-H31 -176°; C9-B10-O12-C13 175°	1.41
4	H21-N1-S2-O3 -49°; N1-S2-C5-C6 67°; C8-C9-B10-O11 -76°; C9-B10-O11-H31 -180°; C9-B10-O12-C13 179°	1.55
5	H21-N1-S2-O3 47°; N1-S2-C5-C6 -65°; C8-C9-B10-O11 -58°; C9-B10-O11-H31 -176°; C9-B10-O12-C13 177°	1.89

### CC(=O)Nc1cc(C=O)cc(OC(C)=O)c1

conformer	shape	ΔE (kcal/mol)
1	C1-C2-N4-C5 -177°; C2-N4-C5-C6 179°; C6-C7-C8-O9 0°; C10-C11-O12-C13 -57°; C11-O12-C13-C14 -179°	0.00
2	C1-C2-N4-C5 178°; C2-N4-C5-C6 5°; C6-C7-C8-O9 -180°; C10-C11-O12-C13 130°; C11-O12-C13-C14 -178°	0.33
3	C1-C2-N4-C5 -178°; C2-N4-C5-C6 -3°; C6-C7-C8-O9 178°; C10-C11-O12-C13 -62°; C11-O12-C13-C14 177°	0.99
4	C1-C2-N4-C5 -178°; C2-N4-C5-C6 174°; C6-C7-C8-O9 -179°; C10-C11-O12-C13 92°; C11-O12-C13-C14 179°	1.00
5	C1-C2-N4-C5 -179°; C2-N4-C5-C6 -3°; C6-C7-C8-O9 1°; C10-C11-O12-C13 -132°; C11-O12-C13-C14 179°	1.66

### C[C@H]1CC[C@@H]1[N+](=O)[O-]

conformer	shape	ΔE (kcal/mol)
1	C4-C5-N6-O7 131°	0.00
2	C4-C5-N6-O7 -38°	1.75

### O=C/C=N\CCCO

conformer	shape	ΔE (kcal/mol)
1	O1-C2-C3-N4 174°; C3-N4-C5-C6 -111°; N4-C5-C6-C7 60°; C5-C6-C7-O8 54°; C6-C7-O8-H17 178°	0.00
2	O1-C2-C3-N4 33°; C3-N4-C5-C6 -114°; N4-C5-C6-C7 70°; C5-C6-C7-O8 67°; C6-C7-O8-H17 -77°; hydrogen bond O8-H···O1 1.99 Å	0.37
3	O1-C2-C3-N4 179°; C3-N4-C5-C6 -133°; N4-C5-C6-C7 -59°; C5-C6-C7-O8 73°; C6-C7-O8-H17 -50°; hydrogen bond O8-H···N4 2.05 Å	0.41
4	O1-C2-C3-N4 -177°; C3-N4-C5-C6 -175°; N4-C5-C6-C7 65°; C5-C6-C7-O8 63°; C6-C7-O8-H17 -174°	1.46

### COc1ccc(C(=S)CCO)cc1

conformer	shape	ΔE (kcal/mol)
1	C1-O2-C3-C4 -1°; C5-C6-C7-S8 19°; C6-C7-C9-C10 -103°; C7-C9-C10-O11 66°; C9-C10-O11-H23 -75°	0.00
2	C1-O2-C3-C4 -180°; C5-C6-C7-S8 22°; C6-C7-C9-C10 -107°; C7-C9-C10-O11 68°; C9-C10-O11-H23 -169°	0.49
3	C1-O2-C3-C4 0°; C5-C6-C7-S8 23°; C6-C7-C9-C10 -107°; C7-C9-C10-O11 67°; C9-C10-O11-H23 -170°	0.57
4	C1-O2-C3-C4 -1°; C5-C6-C7-S8 7°; C6-C7-C9-C10 -85°; C7-C9-C10-O11 177°; C9-C10-O11-H23 68°	0.63
5	C1-O2-C3-C4 180°; C5-C6-C7-S8 179°; C6-C7-C9-C10 -80°; C7-C9-C10-O11 178°; C9-C10-O11-H23 69°	0.65

### NC/C=N/CN

conformer	shape	ΔE (kcal/mol)
1	H7-N1-C2-C3 74°; N1-C2-C3-N4 -127°; C3-N4-C5-N6 -126°; N4-C5-N6-H14 61°	0.00
2	H7-N1-C2-C3 -72°; N1-C2-C3-N4 125°; C3-N4-C5-N6 -123°; N4-C5-N6-H14 -56°	0.07
3	H7-N1-C2-C3 -57°; N1-C2-C3-N4 0°; C3-N4-C5-N6 -179°; N4-C5-N6-H14 59°	0.57
4	H7-N1-C2-C3 53°; N1-C2-C3-N4 -1°; C3-N4-C5-N6 119°; N4-C5-N6-H14 59°	1.37
5	H7-N1-C2-C3 -19°; N1-C2-C3-N4 9°; C3-N4-C5-N6 117°; N4-C5-N6-H14 171°; hydrogen bond N1-H···N4 2.22 Å	2.35